Electron affinities of radicals (calculated, gas phase, 298.15 K, ±0.02 eV)

radical: anion, electron affinity (eV)
CC(C)C1C[N]C1: CC(C)C1C[N-]C1, 0.565
CC(C)C1C[N]C1CN: CC(C)C1C[N-]C1CN, 0.885
CC(C)C1CNC1C[NH]: CC(C)C1CNC1C[NH-], 1.048